Relaxed molecules: computed positions (Å); atoms in the order of the SMILES, hydrogens last

| atom | x (Å) | y (Å) | z (Å) |
| --- | --- | --- | --- |
| C1 | -1.56 | 1.47 | 0.23 |
| C2 | -1.27 | 0.50 | 1.10 |
| C3 | -1.03 | 0.71 | 2.56 |
| N4 | -1.27 | -0.86 | 0.72 |
| C5 | -0.45 | -1.31 | -0.14 |
| C6 | 0.64 | -0.57 | -0.78 |
| C7 | 1.38 | -1.14 | -1.72 |
| N8 | 2.48 | -0.42 | -2.34 |
| O9 | 2.73 | 0.72 | -1.97 |
| O10 | 3.10 | -1.03 | -3.21 |
| H11 | -1.65 | 2.49 | 0.57 |
| H12 | -1.78 | 1.25 | -0.80 |
| H13 | -1.76 | 0.15 | 3.14 |
| H14 | -1.09 | 1.76 | 2.81 |
| H15 | -0.04 | 0.33 | 2.84 |
| H16 | -0.54 | -2.36 | -0.41 |
| H17 | 0.85 | 0.45 | -0.47 |
| H18 | 1.26 | -2.13 | -2.13 |

Bonds of each atom but hydrogen, with their lengths:
C1: C2 1.33, H11 1.08, H12 1.08
C2: C1 1.33, C3 1.49, N4 1.41
C3: C2 1.49, H13 1.09, H14 1.08, H15 1.10
N4: C2 1.41, C5 1.27
C5: N4 1.27, C6 1.46, H16 1.09
C6: C5 1.46, C7 1.33, H17 1.09
C7: C6 1.33, N8 1.45, H18 1.08
N8: C7 1.45, O9 1.22, O10 1.23
O9: N8 1.22
O10: N8 1.23

Double bonds: C1=C2, N4=C5, C6=C7, N8=O9

N4=C5 Z: C2 and C6 on the same side
C6=C7 E: C5 and N8 on opposite sides

SMILES: C=C(C)/N=C\C=C\[N+](=O)[O-]

| atom | x (Å) | y (Å) | z (Å) |
| --- | --- | --- | --- |
| C1 | 1.30 | 0.45 | 3.39 |
| O2 | 1.54 | -0.49 | 2.36 |
| C3 | 0.57 | -1.51 | 2.31 |
| N4 | -0.75 | -1.03 | 2.01 |
| C5 | -1.13 | -0.56 | 0.78 |
| S6 | -2.75 | -0.42 | 0.40 |
| N7 | -0.12 | -0.23 | -0.06 |
| Si8 | -0.28 | 0.36 | -1.72 |
| C9 | -1.15 | 2.00 | -1.78 |
| C10 | -1.09 | -0.91 | -2.80 |
| C11 | 1.51 | 0.58 | -2.21 |
| H12 | 0.35 | 0.97 | 3.24 |
| H13 | 2.11 | 1.17 | 3.37 |
| H14 | 1.29 | -0.05 | 4.37 |
| H15 | 0.51 | -2.03 | 3.27 |
| H16 | 0.93 | -2.20 | 1.55 |
| H17 | -1.51 | -1.28 | 2.61 |
| H18 | 0.79 | -0.20 | 0.37 |
| H19 | -1.10 | 2.40 | -2.80 |
| H20 | -2.20 | 1.90 | -1.50 |
| H21 | -0.68 | 2.72 | -1.11 |
| H22 | -2.13 | -1.07 | -2.51 |
| H23 | -0.56 | -1.86 | -2.74 |
| H24 | -1.07 | -0.58 | -3.84 |
| H25 | 2.05 | -0.37 | -2.18 |
| H26 | 1.58 | 0.96 | -3.22 |
| H27 | 2.02 | 1.28 | -1.55 |

Bonds of each atom but hydrogen, with their lengths:
C1: O2 1.41, H12 1.09, H13 1.08, H14 1.10
O2: C1 1.41, C3 1.41
C3: O2 1.41, N4 1.44, H15 1.09, H16 1.09
N4: C3 1.44, C5 1.37, H17 1.00
C5: N4 1.37, S6 1.67, N7 1.35
S6: C5 1.67
N7: C5 1.35, Si8 1.77, H18 1.01
Si8: N7 1.77, C9 1.86, C10 1.85, C11 1.87
C9: Si8 1.86, H19 1.10, H20 1.09, H21 1.09
C10: Si8 1.85, H22 1.09, H23 1.09, H24 1.09
C11: Si8 1.87, H25 1.09, H26 1.08, H27 1.09

Double bond: C5=S6

SMILES: COCNC(=S)N[Si](C)(C)C

| atom | x (Å) | y (Å) | z (Å) |
| --- | --- | --- | --- |
| C1 | -1.36 | -0.88 | -2.17 |
| S2 | 0.14 | -1.63 | -1.54 |
| O3 | 1.26 | -1.00 | -2.30 |
| C4 | 0.14 | -0.98 | 0.17 |
| C5 | -1.05 | -1.58 | 0.91 |
| C6 | -0.88 | -1.35 | 2.41 |
| C7 | -0.53 | 0.08 | 2.69 |
| C8 | -0.09 | 0.92 | 1.75 |
| C9 | 0.20 | 0.54 | 0.32 |
| C10 | 1.55 | 1.14 | -0.13 |
| C11 | 1.39 | 2.21 | -1.20 |
| O12 | 0.70 | 1.72 | -2.34 |
| H13 | -1.45 | -1.23 | -3.20 |
| H14 | -1.25 | 0.21 | -2.16 |
| H15 | -2.22 | -1.21 | -1.59 |
| H16 | 1.06 | -1.41 | 0.57 |
| H17 | -1.16 | -2.64 | 0.69 |
| H18 | -1.97 | -1.08 | 0.59 |
| H19 | -1.80 | -1.62 | 2.93 |
| H20 | -0.11 | -2.02 | 2.81 |
| H21 | -0.66 | 0.44 | 3.70 |
| H22 | 0.12 | 1.95 | 2.02 |
| H23 | -0.58 | 0.99 | -0.31 |
| H24 | 2.21 | 0.36 | -0.51 |
| H25 | 2.06 | 1.59 | 0.73 |
| H26 | 0.81 | 3.05 | -0.82 |
| H27 | 2.38 | 2.59 | -1.48 |
| H28 | 1.05 | 0.83 | -2.53 |

Bonds of each atom but hydrogen, with their lengths:
C1: S2 1.79, H13 1.09, H14 1.10, H15 1.09
S2: C1 1.79, O3 1.49, C4 1.83
O3: S2 1.49
C4: S2 1.83, C5 1.52, C9 1.53, H16 1.09
C5: C4 1.52, C6 1.53, H17 1.09, H18 1.09
C6: C5 1.53, C7 1.50, H19 1.09, H20 1.10
C7: C6 1.50, C8 1.34, H21 1.08
C8: C7 1.34, C9 1.51, H22 1.09
C9: C4 1.53, C8 1.51, C10 1.54, H23 1.10
C10: C9 1.54, C11 1.52, H24 1.09, H25 1.10
C11: C10 1.52, O12 1.42, H26 1.09, H27 1.10
O12: C11 1.42, H28 0.98

Double bonds: S2=O3, C7=C8

SMILES: C[S@@](=O)[C@@H]1CCC=C[C@H]1CCO